**Geometry of CC(=O)NC(=O)C=O, C4H5NO3, calculated (isolated molecules, Å, at the energy minimum)**

Rotational constants (GHz): 3.853, 1.409, 1.038

13
CC(=O)NC(=O)C=O
O 1.425 -1.844 -0.942
H 1.965 0.955 0.280
N -0.284 -0.477 -0.461
C -0.943 0.566 0.122
H 1.518 -0.083 1.607
C 1.928 -0.084 0.600
C -2.401 0.660 -0.323
H 2.917 -0.527 0.587
H -2.947 1.494 0.138
O -2.893 -0.112 -1.106
O -0.506 1.374 0.911
H -0.834 -1.042 -1.095
C 1.055 -0.881 -0.318